# Computed bonds broken and formed (gas phase, 298.15 K, bond dissociation enthalpies in kcal/mol, ±0.7 kcal/mol)

c1ccc(CCOc2cccc(C3CC3)c2)cc1 + CCl → CC1CC1 + Clc1cccc(OCCc2ccccc2)c1
Broken: C-C in c1ccc(CCOc2cccc(C3CC3)c2)cc1 112.3, C-Cl in CCl 83.6
Formed: C-C in CC1CC1 98.5, C-Cl in Clc1cccc(OCCc2ccccc2)c1 96.8
ΔH = 195.9 - 195.3 = 0.6 kcal/mol